Heats of reaction, calculated (isolated molecules, 298.15 K, ±0.6 kcal/mol)

reaction: type | heat of reaction (kcal/mol) | ΔG (kcal/mol)
CC#CCN + methane (C) = aminomethylacetylene (C#CCN) + ethane (CC): exchange of groups with methane | 6.8 | 7.1
CC#CCN + chlorine (ClCl) = CC#CC(N)Cl + hydrogen chloride (Cl): chlorination of a saturated carbon | -31.7 | -31.2
CC#CCN + chlorine (ClCl) = NCC#CCCl + hydrogen chloride (Cl): chlorination of a saturated carbon | -24.3 | -23.7
CC#CCN + hydrogen ([H][H]) = CC=CCN: hydrogenation of the C#C bond to C=C | -39.1 | -29.3
CC(C)CC(=O)N(C)CN(C)C + water (O) = CC(C)CC(=O)O + CNCN(C)C: hydrolysis of the C(=O)-N bond | 5.4 | 3.7
CC(C)CC(=O)N(C)CN(C)C + methane (C) = CCC(C)C + CN(C)CN(C)C=O: exchange of groups with methane | 6.4 | 3.5
CC(C)CC(=O)N(C)CN(C)C + chlorine (ClCl) = CC(C)CC(=O)N(CCl)CN(C)C + hydrogen chloride (Cl): chlorination of a saturated carbon | -32.0 | -30.9
CC(C)CC(=O)N(C)CN(C)C + chlorine (ClCl) = CC(CCl)CC(=O)N(C)CN(C)C + hydrogen chloride (Cl): chlorination of a saturated carbon | -29.2 | -28.5